Geometry (computed, isolated molecules, Å, at the energy minimum)

29
C12H13ClO3
C 1.147 -1.091 -3.247
C -0.039 2.200 0.113
H -1.583 -3.191 -0.385
H 0.068 3.810 1.541
H -3.365 -2.282 3.094
C 2.612 1.692 0.791
C -1.504 -2.489 0.445
H 3.640 1.506 1.066
H -1.595 -2.423 3.047
O -2.166 -0.187 0.060
H 1.720 -1.137 -4.161
H -1.076 2.378 -0.135
C 0.593 2.999 1.060
H -2.396 -0.956 2.420
H 2.508 0.102 -0.640
H -1.018 0.732 -1.762
C -2.475 -2.038 2.523
H -0.566 -2.700 0.972
C -1.402 -1.092 -0.140
Cl 2.706 3.714 2.578
C -0.058 0.278 -1.514
O -2.615 -2.667 1.262
C 1.913 2.733 1.391
H 0.996 1.001 -3.274
C 0.745 0.080 -2.761
H 0.911 -2.019 -2.748
C 0.643 1.156 -0.505
O -0.317 -1.018 -0.933
C 1.972 0.910 -0.160
SMILES: C=C[C@@H](OC(=O)COC)c1ccc(Cl)cc1